**Binding of pairs of molecules, computed (isolated molecules, best geometry found, against the relaxed molecules far apart, machine-learned potential, ±0.4 kJ/mol)**

pair,interaction energy (kJ/mol),closest contact
C=CCCCBr with methane (C),-4,H···H 2.58 Å
ethane (CC) with acetaldehyde (CC=O),-6,H···H 2.50 Å
C=C[C@@H]1CS1 with benzene (c1ccccc1),-18,H···C 2.72 Å
C[SiH2]CCO with fluoroform (FC(F)F),-18,O···H 2.25 Å
C=C[C@@H](C)N=O with trimethylamine (CN(C)C),-18,H···H 2.60 Å
[O-][N+]#CS with hydrogen chloride (Cl),-21,O···H 1.92 Å
CC#C[C@@H]1CO1 with hydrogen bromide (Br),-26,O···H 1.80 Å
CNCC(=O)O with aniline (Nc1ccccc1),-31,H···N 2.36 Å
N#CC=C=O with pyridine (c1ccncc1),-33,O···H 2.33 Å
hydrazine (NN) with sulfur dioxide (O=S=O),-35,H···O 2.14 Å
ClC[C@@H]1C=N1 with 2-pyridone (O=c1cccc[nH]1),-40,N···H 2.01 Å
hydroxide ([OH-]) with butane (CCCC),-48,O···H 2.06 Å